Computed reaction energies (gas phase, 298.15 K, ±0.5 kcal/mol)

reaction	reaction enthalpy (kcal/mol)
Nc1nc(CO)c[nH]1 + chlorine, ClCl -> Nc1nc(C(O)Cl)c[nH]1 + hydrogen chloride, Cl	-33.8
Nc1nc(CO)c[nH]1 + nitric acid, O[N+](=O)[O-] -> Nc1nc(CO)c([N+](=O)[O-])[nH]1 + water, O	-31.0
Nc1nc(CO)c[nH]1 + chlorine, ClCl -> Nc1nc(CO)c(Cl)[nH]1 + hydrogen chloride, Cl	-26.1
Nc1nc(CO)c[nH]1 -> Nc1nc(C=O)c[nH]1 + hydrogen, [H][H]	14.5
OC1COOC1 -> C1=COOC1 + water, O	9.5
OC1COOC1 -> O=C1COOC1 + hydrogen, [H][H]	16.6
OC1COOC1 + chlorine, ClCl -> OC1COOC1Cl + hydrogen chloride, Cl	-32.3
OC1COOC1 + chlorine, ClCl -> OC1(Cl)COOC1 + hydrogen chloride, Cl	-28.5